## Calculated reaction enthalpies from bond strengths (gas phase, 298.15 K, bond dissociation enthalpies in kJ/mol, ±2 kJ/mol)

CSCC(C)CC1CC1 + C → CCC(C)CSC + C1CC1
Broken: C-C in CSCC(C)CC1CC1 413, C-H in C 438
Formed: C-C in CCC(C)CSC 374, C-H in C1CC1 455
ΔH = 851 - 829 = 22 kJ/mol